Computed bonds broken and formed (gas phase, 298.15 K, bond dissociation enthalpies in kcal/mol, machine-learned potential, ±0.6 kcal/mol)

CCCC(=O)Nc1cccc(N)c1 + ammonia, N → NNc1cccc(N)c1 + CCCC=O
Broken: N-C in CCCC(=O)Nc1cccc(N)c1 83.8, N-H in ammonia, N 107.2
Formed: N-N in NNc1cccc(N)c1 54.1, C-H in CCCC=O 89.1
ΔH = 191.0 - 143.2 = 47.8 kcal/mol

CCCC(=O)Nc1cccc([N+](=O)[O-])c1 + bromine, BrBr → hydrogen bromide, Br + CCCC(=O)Nc1cc(Br)cc([N+](=O)[O-])c1
Broken: H-C in CCCC(=O)Nc1cccc([N+](=O)[O-])c1 113.4, Br-Br in bromine, BrBr 46.0
Formed: H-Br in hydrogen bromide, Br 87.2, C-Br in CCCC(=O)Nc1cc(Br)cc([N+](=O)[O-])c1 81.2
ΔH = 159.4 - 168.4 = -9.0 kcal/mol